Conformers, computed (isolated molecules, atoms numbered as in the SMILES, hydrogens last, from a machine-learned potential, ±0.4 kJ/mol)

C=C/C=C\C=C/CC#N

conformer: shape, energy above the lowest (kJ/mol)
1: C1-C2-C3-C4 -180°; C3-C4-C5-C6 -179°; C5-C6-C7-C8 -118°, 0.0
2: C1-C2-C3-C4 174°; C3-C4-C5-C6 -55°; C5-C6-C7-C8 119°, 4.5
3: C1-C2-C3-C4 -174°; C3-C4-C5-C6 54°; C5-C6-C7-C8 133°, 6.1
4: C1-C2-C3-C4 40°; C3-C4-C5-C6 -170°; C5-C6-C7-C8 -116°, 12.1
5: C1-C2-C3-C4 41°; C3-C4-C5-C6 -170°; C5-C6-C7-C8 127°, 12.2

C=C/C=C\C=C\CC#N

1: C1-C2-C3-C4 180°; C3-C4-C5-C6 180°; C5-C6-C7-C8 0°, 0.0
2: C1-C2-C3-C4 180°; C3-C4-C5-C6 -180°; C5-C6-C7-C8 -123°, 4.0
3: C1-C2-C3-C4 42°; C3-C4-C5-C6 -175°; C5-C6-C7-C8 -5°, 13.3
4: C1-C2-C3-C4 -174°; C3-C4-C5-C6 43°; C5-C6-C7-C8 1°, 14.0
5: C1-C2-C3-C4 -174°; C3-C4-C5-C6 43°; C5-C6-C7-C8 123°, 16.0

O=C(O)NC(=S)NBr

1: O1-C2-O3-H9 0°; O1-C2-N4-C5 0°; C2-N4-C5-S6 180°; N4-C5-N7-Br8 -179°; hydrogen bond N7-H···O1 1.85 Å, 0.0
2: O1-C2-O3-H9 -180°; O1-C2-N4-C5 -180°; C2-N4-C5-S6 1°; N4-C5-N7-Br8 -23°, 8.9
3: O1-C2-O3-H9 0°; O1-C2-N4-C5 180°; C2-N4-C5-S6 -179°; N4-C5-N7-Br8 -179°, 22.2
4: O1-C2-O3-H9 -1°; O1-C2-N4-C5 8°; C2-N4-C5-S6 142°; N4-C5-N7-Br8 -42°, 27.3
5: O1-C2-O3-H9 179°; O1-C2-N4-C5 0°; C2-N4-C5-S6 180°; N4-C5-N7-Br8 -180°; hydrogen bond N7-H···O1 1.83 Å, 27.9